**Calculated conformers (gas phase, atoms numbered as in the SMILES, hydrogens last, machine-learned potential, ±0.1 kcal/mol)**

O=C(O)c1cc(O)ccn1:

conformer: shape, ΔE (kcal/mol)
1: O1-C2-O3-H11 180°; O1-C2-C4-C5 0°; C5-C6-O7-H13 0°; hydrogen bond O3-H···N10 1.97 Å, 0.00
2: O1-C2-O3-H11 -180°; O1-C2-C4-C5 0°; C5-C6-O7-H13 -179°; hydrogen bond O3-H···N10 1.97 Å, 0.82
3: O1-C2-O3-H11 0°; O1-C2-C4-C5 0°; C5-C6-O7-H13 0°, 4.22
4: O1-C2-O3-H11 0°; O1-C2-C4-C5 -1°; C5-C6-O7-H13 179°, 4.84
5: O1-C2-O3-H11 0°; O1-C2-C4-C5 179°; C5-C6-O7-H13 1°, 5.84

O=C(O)c1cc([N+](=O)[O-])ccn1:

1: O1-C2-O3-H13 -180°; O1-C2-C4-C5 0°; C5-C6-N7-O8 0°; hydrogen bond O3-H···N12 2.01 Å, 0.00
2: O1-C2-O3-H13 0°; O1-C2-C4-C5 -1°; C5-C6-N7-O8 0°, 2.63
3: O1-C2-O3-H13 0°; O1-C2-C4-C5 179°; C5-C6-N7-O8 0°, 3.76

O=C(O)c1ccnc(C2CC2)c1:

1: O1-C2-O3-H13 0°; O1-C2-C4-C5 -179°; N7-C8-C9-C10 -35°, 0.00
2: O1-C2-O3-H13 0°; O1-C2-C4-C5 0°; N7-C8-C9-C10 -35°, 0.03
3: O1-C2-O3-H13 0°; O1-C2-C4-C5 180°; N7-C8-C9-C10 -145°, 1.57
4: O1-C2-O3-H13 -174°; O1-C2-C4-C5 -160°; N7-C8-C9-C10 147°, 7.39

O=C(O)c1ccnc(Cl)c1:

1: O1-C2-O3-H11 0°; O1-C2-C4-C5 0°, 0.00
2: O1-C2-O3-H11 0°; O1-C2-C4-C5 -180°, 0.11
3: O1-C2-O3-H11 173°; O1-C2-C4-C5 -22°, 6.34
4: O1-C2-O3-H11 173°; O1-C2-C4-C5 157°, 6.54